Geometry (calculated, gas phase, Å, at the energy minimum)

COc1nnn(/C(=N/[C@H]2C[C@]2(C)/C=N\O)P(C)C)c1OC, C12H20N5O3P

Rotational constants (GHz): 0.431, 0.192, 0.155

41
C12H20N5O3P
O -0.86 1.47 1.27
H 0.45 2.14 -2.39
C 2.40 3.91 3.13
H 3.12 3.21 3.55
O 1.22 3.23 2.70
H 1.66 1.80 -3.62
C 1.39 1.62 -2.59
N -0.08 -1.11 -0.04
H -2.38 1.05 2.54
C -2.10 -2.53 -0.40
N 2.64 2.00 1.22
C -0.95 -3.44 -0.10
H -0.63 -3.51 0.92
H -2.07 -1.61 1.54
H -0.49 -2.16 -1.86
P 1.13 -0.19 -2.40
H 3.30 -0.68 -3.32
C 2.88 -0.77 -2.32
H -3.60 -2.41 1.14
C 0.47 1.52 1.16
N 1.18 0.76 0.28
H -0.92 0.06 2.78
C -2.99 -2.91 -1.52
O -2.96 -0.82 -2.25
H 3.47 -0.20 -1.61
H -3.34 -0.36 -3.00
N 2.48 1.07 0.31
H -3.34 -3.93 -1.62
H -3.19 -0.86 0.40
C -0.70 -2.13 -0.80
H 2.87 4.43 2.30
H -0.95 1.76 3.33
H -0.83 -4.34 -0.69
C 0.69 -0.27 -0.60
N -3.44 -2.12 -2.43
C -2.78 -1.81 0.74
C 1.44 2.30 1.75
H 2.07 4.61 3.89
H 2.89 -1.83 -2.05
C -1.29 1.06 2.57
H 2.17 2.00 -1.93

COc1nnn(/C(=N/[C@H]2C[C@@]2(C)/C=N\O)P(C)C)c1OC, C12H20N5O3P

Rotational constants (GHz): 0.411, 0.200, 0.149

41
C12H20N5O3P
C 1.90 2.03 -1.89
H 1.36 4.76 -0.68
H 1.62 1.06 3.64
C -2.89 -4.94 -0.42
H -1.37 -0.20 -2.18
H -3.91 -5.17 -0.68
C 1.07 2.64 -0.81
H 1.86 -1.66 3.97
C 1.01 -0.66 0.39
C -1.22 -1.72 -0.07
C -2.27 -0.32 -1.58
H 1.83 -2.82 2.63
H -2.65 -5.33 0.57
H -1.01 4.51 -3.10
H 1.33 1.80 2.07
C 1.78 1.32 -0.56
N 0.10 -1.76 0.28
N 0.52 -3.03 0.42
H -0.98 1.92 -0.28
P 2.09 -0.52 1.89
C 1.46 -1.86 2.97
H -2.20 -5.38 -1.14
O -0.35 4.08 -2.55
H 0.38 -1.88 3.03
C -0.41 2.58 -0.93
N -1.13 3.26 -1.73
H 2.69 3.80 -0.01
C 1.19 0.89 2.66
N 0.95 0.17 -0.57
H -2.83 0.61 -1.57
O -2.79 -3.52 -0.43
H 1.17 3.98 0.89
H 2.63 1.34 0.10
H 2.83 2.50 -2.13
H 0.12 0.69 2.76
O -1.91 -0.58 -0.21
N -0.50 -3.81 0.17
C -1.57 -3.05 -0.13
C 1.60 3.87 -0.11
H -2.88 -1.13 -1.97
H 1.38 1.56 -2.72

COc1nnn(C(=O)[C@H]2CS[C@H](O)N([Si](C)(C)C)C2)n1, C10H19N5O3SSi

Rotational constants (GHz): 0.536, 0.170, 0.148

39
C10H19N5O3SSi
H -0.39 1.66 4.79
H -3.82 -1.28 -4.20
C 1.39 -0.97 -0.64
N 0.07 -1.38 -4.50
C -3.40 -0.57 -4.91
N 0.64 -1.33 -3.34
N 1.18 0.27 1.54
C 2.28 0.13 -1.23
H -1.87 1.24 0.89
C -1.22 -1.01 -4.28
O -1.00 -0.75 -0.32
C -1.45 1.68 1.79
H -3.98 -0.57 -5.83
C 0.44 1.39 4.13
H -1.01 2.64 1.52
H 1.76 -1.92 -1.02
N -0.29 -0.94 -2.47
H 0.99 2.30 3.91
O 3.32 1.26 1.39
C -0.95 -1.09 3.03
H -1.75 -0.93 3.76
C 1.93 1.41 1.12
H 2.53 -1.28 1.13
H 3.31 -0.05 -0.93
N -1.49 -0.74 -3.03
S 1.79 1.77 -0.66
H 2.24 0.14 -2.31
H 1.54 2.30 1.61
H -3.39 0.42 -4.47
C 1.50 -0.99 0.89
Si -0.20 0.55 2.58
H -0.22 -1.76 3.48
H -1.39 -1.58 2.16
H 0.84 -1.76 1.29
C -0.05 -0.86 -1.05
H 3.37 0.92 2.29
H 1.10 0.72 4.69
H -2.27 1.88 2.49
O -2.08 -0.96 -5.29

COc1nnn(C(C)C)c1[N+](=O)[O-], C6H10N4O3

Rotational constants (GHz): 1.222, 0.667, 0.465

23
C6H10N4O3
H 3.32 -2.20 1.11
H -1.17 0.57 -2.85
H 2.71 -3.67 1.91
H -2.14 0.93 -0.57
H -1.75 2.22 -2.60
C -0.83 2.53 -0.01
O -1.20 -1.48 2.58
C 2.53 -2.94 1.14
N -0.23 0.19 -0.37
O -2.24 0.15 1.59
H 2.46 -3.42 0.16
H -1.51 3.32 -0.30
C 0.88 -1.39 0.64
C -1.00 1.49 -2.30
H -0.95 2.36 1.06
H 0.19 2.86 -0.21
H -0.01 1.86 -2.56
C -0.28 -0.62 0.72
C -1.14 1.27 -0.81
O 1.28 -2.33 1.48
N 0.87 -0.05 -1.06
N 1.55 -1.01 -0.45
N -1.31 -0.65 1.69

COc1nnn([C@H](O)[C@H]2CCCC[C@H]2C(=O)O)n1, C10H16N4O4

Rotational constants (GHz): 0.727, 0.288, 0.246

34
C10H16N4O4
N -1.34 1.87 1.18
H -0.55 -4.43 0.12
H 1.37 -3.26 -0.91
C 1.59 -1.78 0.63
O 0.40 4.26 -0.51
H -3.05 0.04 0.99
O -3.02 -0.09 0.04
H -0.42 -3.43 1.55
H 2.44 0.02 -2.59
C -0.77 -0.98 0.25
N -0.74 3.05 1.18
H 1.17 6.05 -0.04
O 0.36 -0.86 -2.41
H 1.83 -3.91 0.65
C 1.06 -0.55 -1.48
H -1.10 -2.47 -1.26
O 2.29 -0.04 -1.64
H -1.68 0.00 -1.46
H 2.64 -1.57 0.42
H -0.33 5.66 0.84
C -1.17 -2.39 -0.18
C -1.70 0.05 -0.37
H -0.90 -0.90 1.34
N -1.23 1.41 -0.03
N -0.57 2.19 -0.88
C -0.28 3.21 -0.07
H 1.19 4.88 1.30
H 0.99 0.27 0.45
C -0.27 -3.44 0.47
H -2.21 -2.56 0.10
C 0.72 -0.69 -0.01
H 1.46 -1.71 1.72
C 1.20 -3.17 0.16
C 0.62 5.28 0.47

COc1nnn([C@H](O)[C@H]2CCCC[C@@H]2C(=O)O)n1, C10H16N4O4

Rotational constants (GHz): 0.689, 0.246, 0.228

34
C10H16N4O4
N -3.29 1.77 1.70
H -4.32 -1.63 0.13
C 2.49 0.25 -2.08
N -1.47 0.78 1.30
H 0.11 1.96 2.61
C 2.16 -1.57 1.27
C 0.54 -0.02 0.13
C 2.62 -0.85 -1.03
H 0.92 1.98 -0.57
C -3.47 0.71 0.89
H 2.57 0.42 0.70
C 2.00 -0.42 0.31
H -0.02 -0.90 -0.19
O -4.67 0.39 0.42
H -4.09 -0.61 -1.30
C -4.70 -0.77 -0.41
C 0.41 1.08 -0.93
H 2.11 -1.75 -1.39
C 1.03 0.64 -2.26
N -2.00 1.79 1.95
H 2.92 -0.08 -3.02
N -2.35 0.05 0.61
H 0.94 1.45 -2.99
H 3.67 -1.11 -0.88
H 3.06 1.13 -1.75
O 1.31 -2.35 1.59
C -0.05 0.42 1.46
H 0.47 -0.21 -2.65
O 0.64 1.53 1.93
H -0.64 1.33 -1.07
H 3.45 -2.43 2.31
O 3.43 -1.66 1.73
H -0.04 -0.41 2.17
H -5.74 -0.91 -0.68